Calculated electron affinities of radicals (gas phase, 298.15 K, machine-learned potential, ±2 kJ/mol)

radical: anion, electron affinity (kJ/mol)
[O]B(O)CBc1ccc(Cl)cc1: [O-]B(O)CBc1ccc(Cl)cc1, 340
[O]B(O)CBc1ccncc1: [O-]B(O)CBc1ccncc1, 349